Computed conformers (gas phase, atoms numbered as in the SMILES, hydrogens last, ±0.004 eV)

**O=[N+]([O-])OCCOC(F)(F)F**

conformer: shape | energy above the lowest (eV)
- 1: O1-N2-O4-C5 179°; N2-O4-C5-C6 -80°; O4-C5-C6-O7 -66°; C5-C6-O7-C8 179°; C6-O7-C8-F9 180° | 0.000
- 2: O1-N2-O4-C5 179°; N2-O4-C5-C6 -179°; O4-C5-C6-O7 71°; C5-C6-O7-C8 -179°; C6-O7-C8-F9 60° | 0.009
- 3: O1-N2-O4-C5 1°; N2-O4-C5-C6 78°; O4-C5-C6-O7 62°; C5-C6-O7-C8 98°; C6-O7-C8-F9 -57° | 0.028
- 4: O1-N2-O4-C5 -178°; N2-O4-C5-C6 82°; O4-C5-C6-O7 175°; C5-C6-O7-C8 -180°; C6-O7-C8-F9 -60° | 0.032
- 5: O1-N2-O4-C5 -179°; N2-O4-C5-C6 180°; O4-C5-C6-O7 -67°; C5-C6-O7-C8 -100°; C6-O7-C8-F9 -63° | 0.039

**CSc1cccnc1OC[C@@H]1C[C@H](Cl)OCO1**

- 1: C1-S2-C3-C4 -123°; N7-C8-O9-C10 4°; C8-O9-C10-C11 79°; O9-C10-C11-C12 -175°; C10 on C11 equatorial; Cl14 on C13 equatorial | 0.000
- 2: C1-S2-C3-C4 -124°; N7-C8-O9-C10 3°; C8-O9-C10-C11 178°; O9-C10-C11-C12 55°; C10 on C11 equatorial; Cl14 on C13 equatorial | 0.001
- 3: C1-S2-C3-C4 123°; N7-C8-O9-C10 -5°; C8-O9-C10-C11 -178°; O9-C10-C11-C12 -174°; C10 on C11 equatorial; Cl14 on C13 equatorial | 0.007
- 4: C1-S2-C3-C4 122°; N7-C8-O9-C10 4°; C8-O9-C10-C11 176°; O9-C10-C11-C12 -62°; C10 on C11 equatorial; Cl14 on C13 equatorial | 0.025
- 5: C1-S2-C3-C4 124°; N7-C8-O9-C10 3°; C8-O9-C10-C11 80°; O9-C10-C11-C12 -169°; C10 on C11 equatorial; Cl14 on C13 equatorial | 0.036